**Acidities of OB(O)c1cncnn1 (computed, isolated molecules, 298.15 K, from a machine-learned potential, ±0.5 kcal/mol)**

| ion formed | atom | deprotonation enthalpy (kcal/mol) |
| --- | --- | --- |
| [O-]B(O)c1cncnn1 | O | 339.4 |